## Isomers, calculated (gas phase, 298.15 K)

### C10H18 (±0.02 eV)

isomer                           ΔH relative to the lowest isomer listed (eV)
C=CC1CCCCCCC1                    1.418
C1CCC[C@@H]2CC[C@H]2CC1          1.377
CC(C)[C@@H]1CC[C@@H]2CC[C@@H]21  1.162
CC(C)(C)[C@@]12CCC[C@@H]1C2      1.142
C[C@@]12CCCC[C@@H]1CCC2          0.240
C[C@@H]1CC[C@@H]2CCCC[C@H]21     0.226
C1CC[C@H]2CCCC[C@@H]2C1          0.000

### C5H5F2NO3 (±0.009 eV)

isomer                  ΔH relative to the lowest isomer listed (eV)
O=C(O)/C=N\C(=O)CC(F)F  0.008
O=C(O)/C=N/C(=O)CC(F)F  0.000

### C13H22BrFO2S (±0.012 eV)

isomer                                                     ΔH relative to the lowest isomer listed (eV)
CS[C@@H]1C[C@@]2(O)C[C@H](O[C@@H](C)F)CC[C@H]2C[C@H]1Br    0.260
CS[C@@H]1C[C@@]2(O)C[C@@H](O[C@H](C)F)CC[C@H]2C[C@H]1Br    0.221
CS[C@@H]1C[C@@]2(O)C[C@@H](O[C@@H](C)F)CC[C@H]2C[C@H]1Br   0.027
CS[C@@H]1C[C@]2(O)C[C@@H](O[C@@H](C)F)CC[C@@H]2C[C@@H]1Br  0.000

### C7H6N2O5S (±0.03 eV)

isomer                                 ΔH relative to the lowest isomer listed (eV)
CS(=O)(=O)c1cc(C=O)cc([N+](=O)[O-])n1  3.465
CS(=O)(=O)c1nccnc1C(=O)C(=O)O          0.602
NS(=O)(=O)c1ncc(C=O)cc1C(=O)O          0.000

### C11H19ClN2O3S (±0.03 eV)

isomer                                              ΔH relative to the lowest isomer listed (eV)
CCO[C@@H]1[C@@H](NC(C)=O)CO[C@@]2(Cl)S[C@@]12N(C)C  2.172
O=C(N[C@@H]1CS[C@H](O)[C@H](Cl)C1)N[C@@H]1CCCCO1    0.000

### C11H12N6O3S (±0.04 eV)

isomer                                          ΔH relative to the lowest isomer listed (eV)
O=C(N[C@@H]1COC[C@@H]1/N=C/Oc1cn[nH]c1)c1csnn1  1.154
C=Cc1cncc2c1OCC[C@@H]2S(=O)(=O)Nc1nnn[nH]1      1.106
O=C(Nc1cccnc1)C1(S(=O)(=O)Nc2c[nH]nn2)CC1       0.522
O=C(Nc1cnccn1)c1cnc(S(=O)(=O)NC2CC2)[nH]1       0.000

### C6H7NO2S (±0.02 eV)

isomer             ΔH relative to the lowest isomer listed (eV)
COc1csc(C(C)=O)n1  1.125
CC(=O)Oc1nc(C)cs1  0.521
CCc1nc(C(=O)O)cs1  0.000

### C10H13NO2S (±0.03 eV)

isomer                        ΔH relative to the lowest isomer listed (eV)
CN(Cc1cccs1)C(=O)C[C@@H]1CO1  1.622
CN(COc1ccccc1)C(=O)CS         0.520
C[S@@](=O)CNC(=O)Cc1ccccc1    0.471
CSCNC(=O)COc1ccccc1           0.344
C[C@@H](Cc1ccncc1)OC(=O)CS    0.069
CSCC(=O)OCc1ccc(N)cc1         0.000